# Reaction thermochemistry (calculated, gas phase, 298.15 K, ±0.4 to 0.9 kcal/mol)

reaction	type	heat of reaction (kcal/mol)	Gibbs energy of reaction (kcal/mol)
CS(=O)(=O)Cc1ccc([N+](=O)[O-])cc1 + nitric acid (O[N+](=O)[O-]) = CS(=O)(=O)Cc1ccc([N+](=O)[O-])c([N+](=O)[O-])c1 + water (O)	nitration of the aromatic ring with nitric acid	-18.5	-16.9
CS(=O)(=O)Cc1ccc([N+](=O)[O-])cc1 + chlorine (ClCl) = CS(=O)(=O)C(Cl)c1ccc([N+](=O)[O-])cc1 + hydrogen chloride (Cl)	chlorination of a saturated carbon	-23.9	-23.3
CS(=O)(=O)Cc1ccc([N+](=O)[O-])cc1 + chlorine (ClCl) = CS(=O)(=O)Cc1ccc([N+](=O)[O-])c(Cl)c1 + hydrogen chloride (Cl)	chlorination of the aromatic ring	-22.0	-21.4
CS(=O)(=O)Cc1ccc([N+](=O)[O-])cc1 + chlorine (ClCl) = CS(=O)(=O)Cc1ccc([N+](=O)[O-])cc1Cl + hydrogen chloride (Cl)	chlorination of the aromatic ring	-28.2	-27.4
CS(=O)(=O)Cc1ccc([N+](=O)[O-])cc1 + 3 hydrogen ([H][H]) = CS(=O)(=O)Cc1ccc(N)cc1 + 2 water (O)	reduction of the nitro group with hydrogen	-110.9	-107.9
CS(=O)(=O)Cc1ccc([N+](=O)[O-])cc1 + chlorine (ClCl) = O=[N+]([O-])c1ccc(CS(=O)(=O)CCl)cc1 + hydrogen chloride (Cl)	chlorination of a saturated carbon	-23.5	-22.5
CS(=O)(=O)Cc1ccc([N+](=O)[O-])cc1 + methane (C) = dimethyl sulfone (CS(C)(=O)=O) + Cc1ccc([N+](=O)[O-])cc1	exchange of groups with methane	2.0	-0.8
CS(=O)(=O)Cc1ccc([N+](=O)[O-])cc1 + nitric acid (O[N+](=O)[O-]) = CS(=O)(=O)Cc1ccc([N+](=O)[O-])cc1[N+](=O)[O-] + water (O)	nitration of the aromatic ring with nitric acid	-24.6	-22.7
CS(=O)(=O)Cc1ccco1 + chlorine (ClCl) = O=S(=O)(CCl)Cc1ccco1 + hydrogen chloride (Cl)	chlorination of a saturated carbon	-22.8	-22.0
CS(=O)(=O)Cc1ccco1 + chlorine (ClCl) = CS(=O)(=O)Cc1ccc(Cl)o1 + hydrogen chloride (Cl)	chlorination of the aromatic ring	-26.2	-25.5
CS(=O)(=O)Cc1ccco1 + methane (C) = dimethyl sulfone (CS(C)(=O)=O) + 2-methylfuran (Cc1ccco1)	exchange of groups with methane	1.9	0.1
CS(=O)(=O)Cc1ccco1 + nitric acid (O[N+](=O)[O-]) = CS(=O)(=O)Cc1occc1[N+](=O)[O-] + water (O)	nitration of the aromatic ring with nitric acid	-27.1	-25.0
CS(=O)(=O)Cc1ccco1 + chlorine (ClCl) = CS(=O)(=O)Cc1occc1Cl + hydrogen chloride (Cl)	chlorination of the aromatic ring	-26.2	-25.3
CS(=O)(=O)Cc1ccco1 + nitric acid (O[N+](=O)[O-]) = CS(=O)(=O)Cc1ccc([N+](=O)[O-])o1 + water (O)	nitration of the aromatic ring with nitric acid	-24.6	-23.0
CS(=O)(=O)Cc1ccco1 + chlorine (ClCl) = CS(=O)(=O)C(Cl)c1ccco1 + hydrogen chloride (Cl)	chlorination of a saturated carbon	-22.9	-22.2
dimethyl sulfone (CS(C)(=O)=O) + chlorine (ClCl) = CS(=O)(=O)CCl + hydrogen chloride (Cl)	chlorination of a saturated carbon	-23.0	-23.0
C[Si](C)(C)CS(C)(=O)=O + chlorine (ClCl) = C[Si](C)(CCl)CS(C)(=O)=O + hydrogen chloride (Cl)	chlorination of a saturated carbon	-26.4	-25.7
C[Si](C)(C)CS(C)(=O)=O + chlorine (ClCl) = C[Si](C)(C)C(Cl)S(C)(=O)=O + hydrogen chloride (Cl)	chlorination of a saturated carbon	-24.6	-24.0
Cc1ccc(CS(C)(=O)=O)cc1 + chlorine (ClCl) = CS(=O)(=O)Cc1ccc(CCl)cc1 + hydrogen chloride (Cl)	chlorination of a saturated carbon	-26.8	-25.7
Cc1ccc(CS(C)(=O)=O)cc1 + nitric acid (O[N+](=O)[O-]) = Cc1ccc(CS(C)(=O)=O)c([N+](=O)[O-])c1 + water (O)	nitration of the aromatic ring with nitric acid	-27.8	-25.8
Cc1ccc(CS(C)(=O)=O)cc1 + chlorine (ClCl) = Cc1ccc(C(Cl)S(C)(=O)=O)cc1 + hydrogen chloride (Cl)	chlorination of a saturated carbon	-24.1	-23.5
Cc1ccc(CS(C)(=O)=O)cc1 + methane (C) = dimethyl sulfone (CS(C)(=O)=O) + Cc1ccc(C)cc1	exchange of groups with methane	4.1	1.9
Cc1ccc(CS(C)(=O)=O)cc1 + chlorine (ClCl) = Cc1ccc(CS(C)(=O)=O)cc1Cl + hydrogen chloride (Cl)	chlorination of the aromatic ring	-29.9	-28.6
Cc1ccc(CS(C)(=O)=O)cc1 + chlorine (ClCl) = Cc1ccc(CS(C)(=O)=O)c(Cl)c1 + hydrogen chloride (Cl)	chlorination of the aromatic ring	-29.8	-29.0
Cc1ccc(CS(C)(=O)=O)cc1 + nitric acid (O[N+](=O)[O-]) = Cc1ccc(CS(C)(=O)=O)cc1[N+](=O)[O-] + water (O)	nitration of the aromatic ring with nitric acid	-28.1	-25.7
CC#CCS(C)=O + chlorine (ClCl) = CS(=O)CC#CCCl + hydrogen chloride (Cl)	chlorination of a saturated carbon	-23.9	-22.9
CC#CCS(C)=O + methane (C) = CC#CC + dimethyl sulfoxide (CS(C)=O)	exchange of groups with methane	2.4	1.4
CC#CCS(C)=O + hydrogen ([H][H]) = CC=CCS(C)=O	hydrogenation of the C#C bond to C=C	-39.2	-29.6
CC#CCS(C)=O + chlorine (ClCl) = CC#CCS(=O)CCl + hydrogen chloride (Cl)	chlorination of a saturated carbon	-24.6	-23.8
CC(=O)CCS(C)=O + methylamine (CN) = CN=C(C)CCS(C)=O + water (O)	imine formation with methylamine	-0.2	0.4
CC(=O)CCS(C)=O + hydrogen ([H][H]) = CC(O)CCS(C)=O	hydrogenation of the C=O bond	-15.6	-5.8
CC(=O)CCS(C)=O + water (O) = CS(=O)CCC(C)(O)O	hydration of the carbonyl group	-8.4	4.7
CC(=O)CCS(C)=O + methane (C) = acetaldehyde (CC=O) + CCCS(C)=O	exchange of groups with methane	10.4	8.1
CC(=O)CCS(C)=O + hydroxylamine (NO) = CC(CCS(C)=O)=NO + water (O)	oxime formation	-9.8	-8.2
CC(=O)CCS(C)=O + chlorine (ClCl) = CC(=O)CC(Cl)S(C)=O + hydrogen chloride (Cl)	chlorination of a saturated carbon	-27.7	-27.3
CC(=O)CCS(C)=O + hydrogen cyanide (C#N) = CS(=O)CCC(C)(O)C#N	addition of hydrogen cyanide to the carbonyl group	-13.7	-0.9
CC(=O)CCS(C)=O + chlorine (ClCl) = CC(=O)CCS(=O)CCl + hydrogen chloride (Cl)	chlorination of a saturated carbon	-25.0	-24.2
CS(=O)CBr + chlorine (ClCl) = O=S(CCl)CBr + hydrogen chloride (Cl)	chlorination of a saturated carbon	-24.3	-23.6
CS(=O)CBr + hydrogen chloride (Cl) = CS(=O)CCl + hydrogen bromide (Br)	exchange of bromine for chlorine	2.5	2.5
CS(=O)CBr + chlorine (ClCl) = CS(=O)C(Cl)Br + hydrogen chloride (Cl)	chlorination of a saturated carbon	-24.2	-23.6
CS(=O)CBr + ammonia (N) = CS(=O)CN + hydrogen bromide (Br)	exchange of bromine for amino	0.7	1.4
CS(=O)CC(C)(C)C + chlorine (ClCl) = CS(=O)CC(C)(C)CCl + hydrogen chloride (Cl)	chlorination of a saturated carbon	-29.3	-28.6
CS(=O)CC(C)(C)C + chlorine (ClCl) = CS(=O)C(Cl)C(C)(C)C + hydrogen chloride (Cl)	chlorination of a saturated carbon	-27.7	-26.9
CS(=O)CC(C)(C)C + methane (C) = neopentane (CC(C)(C)C) + dimethyl sulfoxide (CS(C)=O)	exchange of groups with methane	1.9	1.2
CS(=O)CC(C)(C)C + methane (C) = isobutane (CC(C)C) + CCS(C)=O	exchange of groups with methane	3.9	1.8
CS(=O)CC(F)(F)F + methane (C) = CCS(C)=O + fluoroform (FC(F)F)	exchange of groups with methane	3.3	1.5
CS(=O)CC(F)(F)F + chlorine (ClCl) = O=S(CCl)CC(F)(F)F + hydrogen chloride (Cl)	chlorination of a saturated carbon	-24.2	-23.8
CS(=O)CC(F)(F)F + chlorine (ClCl) = CS(=O)C(Cl)C(F)(F)F + hydrogen chloride (Cl)	chlorination of a saturated carbon	-22.5	-21.8
CS(=O)CC(F)(F)F + methane (C) = CC(F)(F)F + dimethyl sulfoxide (CS(C)=O)	exchange of groups with methane	-4.2	-5.6
CS(=O)CC(F)F + chlorine (ClCl) = CS(=O)C(Cl)C(F)F + hydrogen chloride (Cl)	chlorination of a saturated carbon	-24.6	-23.9
CS(=O)CC(F)F + methane (C) = CCS(C)=O + FCF	exchange of groups with methane	5.8	4.2
CS(=O)CC(F)F + chlorine (ClCl) = CS(=O)CC(F)(F)Cl + hydrogen chloride (Cl)	chlorination of a saturated carbon	-27.4	-26.4
CS(=O)CC(F)F + methane (C) = CC(F)F + dimethyl sulfoxide (CS(C)=O)	exchange of groups with methane	-0.8	-2.7
CS(=O)CC1CCC1 + hydrogen ([H][H]) = CCCCCS(C)=O	opening of the four-membered ring with hydrogen	-33.8	-26.9
CS(=O)CC1CCC1 + chlorine (ClCl) = CS(=O)C(Cl)C1CCC1 + hydrogen chloride (Cl)	chlorination of a saturated carbon	-29.0	-28.2
CS(=O)CC1CCC1 + chlorine (ClCl) = CS(=O)CC1CCC1Cl + hydrogen chloride (Cl)	chlorination of a saturated carbon	-32.3	-31.6
CS(=O)CC1CCC1 + hydrogen ([H][H]) = CCC(C)CS(C)=O	opening of the four-membered ring with hydrogen	-34.9	-27.5
CS(=O)CC1CCC1 + methane (C) = methylcyclobutane (CC1CCC1) + dimethyl sulfoxide (CS(C)=O)	exchange of groups with methane	3.7	1.9